Reaction enthalpies from bond strengths (computed, isolated molecules, 298.15 K, bond dissociation enthalpies in kJ/mol, ±2 kJ/mol)

COC1CC(C)OC1=O + BrBr → COC1CC(Br)OC1=O + CBr; broken C-C in COC1CC(C)OC1=O 380, Br-Br in BrBr 192; formed C-Br in COC1CC(Br)OC1=O 287, C-Br in CBr 294; ΔH 572 - 581 = -9 kJ/mol

CC(=O)Nc1cnsn1 + [H][H] → O=CNc1cnsn1 + C; broken C-C in CC(=O)Nc1cnsn1 376, H-H in [H][H] 435; formed C-H in O=CNc1cnsn1 399, C-H in C 438; ΔH 811 - 837 = -26 kJ/mol

CC(CCC(F)(F)F)C(=O)N=[N+]=[N-] + C → CN=[N+]=[N-] + CC(C=O)CCC(F)(F)F; broken N-C in CC(CCC(F)(F)F)C(=O)N=[N+]=[N-] 330, C-H in C 438; formed N-C in CN=[N+]=[N-] 297, C-H in CC(C=O)CCC(F)(F)F 375; ΔH 768 - 672 = 96 kJ/mol

COCCCCC(=O)O + ClCl → Cl + COCCC(Cl)CC(=O)O; broken H-C in COCCCCC(=O)O 413, Cl-Cl in ClCl 242; formed H-Cl in Cl 431, C-Cl in COCCC(Cl)CC(=O)O 349; ΔH 655 - 780 = -125 kJ/mol